## Computed enthalpies of homolysis (isolated molecules, 298.15 K, ±0.5 kcal/mol)

### CCCOC(=O)C(N)c1ccccc1

| bond | radicals formed | enthalpy of homolysis (kcal/mol) |
| --- | --- | --- |
| C-N | CCCOC(=O)[CH]c1ccccc1 + amino radical, [NH2] | 71.2 |
| C-C | CCCO[C]=O + N[CH]c1ccccc1 | 74.4 |
| C-H | CCCOC(=O)[C](N)c1ccccc1 + hydrogen atom, [H] | 75.1 |
| C-C | CCCOC(=O)[CH]N + phenyl radical, [c]1ccccc1 | 83.7 |
| C-C | ethyl radical, [CH2]C + [CH2]OC(=O)C(N)c1ccccc1 | 90.5 |
| C-O | [CH2]CC + NC(C([O])=O)c1ccccc1 | 91.1 |
| C-C | methyl radical, [CH3] + [CH2]COC(=O)C(N)c1ccccc1 | 91.8 |
| C-H | CC[CH]OC(=O)C(N)c1ccccc1 + hydrogen atom, [H] | 99.1 |
| C-H | C[CH]COC(=O)C(N)c1ccccc1 + hydrogen atom, [H] | 99.2 |
| C-O | CCC[O] + NC([C]=O)c1ccccc1 | 101.2 |
| N-H | CCCOC(=O)C([NH])c1ccccc1 + hydrogen atom, [H] | 101.4 |
| C-H | [CH2]CCOC(=O)C(N)c1ccccc1 + hydrogen atom, [H] | 101.9 |
| C-H | CCCOC(=O)C(N)c1c[c]ccc1 + hydrogen atom, [H] | 112.7 |
| C-H | CCCOC(=O)C(N)c1cc[c]cc1 + hydrogen atom, [H] | 113.0 |
| C-H | CCCOC(=O)C(N)c1[c]cccc1 + hydrogen atom, [H] | 113.1 |

### COCCOC(=S)Cc1ccco1

| bond | radicals formed | enthalpy of homolysis (kcal/mol) |
| --- | --- | --- |
| C-O | [CH2]COC + [O]C(=S)Cc1ccco1 | 62.9 |
| C-C | COCCO[C]=S + [CH2]c1ccco1 | 73.4 |
| C-H | COCCOC(=S)[CH]c1ccco1 + hydrogen atom, [H] | 76.0 |
| C-O | methyl radical, [CH3] + [O]CCOC(=S)Cc1ccco1 | 84.6 |
| C-O | methoxy radical, C[O] + [CH2]COC(=S)Cc1ccco1 | 86.5 |
| C-C | [CH2]OC + [CH2]OC(=S)Cc1ccco1 | 86.6 |
| C-H | CO[CH]COC(=S)Cc1ccco1 + hydrogen atom, [H] | 93.9 |
| C-O | COCC[O] + S=[C]Cc1ccco1 | 96.4 |
| C-H | [CH2]OCCOC(=S)Cc1ccco1 + hydrogen atom, [H] | 96.8 |
| C-H | COC[CH]OC(=S)Cc1ccco1 + hydrogen atom, [H] | 98.0 |
| C-C | [CH2]C(=S)OCCOC + [c]1ccco1 | 100.7 |
| C-H | COCCOC(=S)Cc1c[c]co1 + hydrogen atom, [H] | 119.6 |
| C-H | COCCOC(=S)Cc1cc[c]o1 + hydrogen atom, [H] | 119.9 |
| C-H | COCCOC(=S)Cc1[c]cco1 + hydrogen atom, [H] | 120.5 |

### COC(=O)c1ccc(C#N)nn1

| bond | radicals formed | enthalpy of homolysis (kcal/mol) |
| --- | --- | --- |
| C-O | methyl radical, [CH3] + N#Cc1ccc(C([O])=O)nn1 | 90.1 |
| C-H | [CH2]OC(=O)c1ccc(C#N)nn1 + hydrogen atom, [H] | 99.7 |
| C-C | CO[C]=O + N#Cc1cc[c]nn1 | 101.3 |
| C-O | methoxy radical, C[O] + N#Cc1ccc([C]=O)nn1 | 102.2 |
| C-H | COC(=O)c1c[c]c(C#N)nn1 + hydrogen atom, [H] | 113.2 |
| C-H | COC(=O)c1[c]cc(C#N)nn1 + hydrogen atom, [H] | 114.4 |
| C-C | COC(=O)c1cc[c]nn1 + [C]#N | 125.4 |

### C=CC1(SC)CCCN1

| bond | radicals formed | enthalpy of homolysis (kcal/mol) |
| --- | --- | --- |
| C-S | C=C[C]1CCCN1 + C[S] | 51.6 |
| C-S | C=CC1([S])CCCN1 + methyl radical, [CH3] | 73.6 |
| C-C | vinyl radical, [CH]=C + CS[C]1CCCN1 | 90.6 |
| C-H | C=CC1(SC)CC[CH]N1 + hydrogen atom, [H] | 91.8 |
| N-H | C=CC1(SC)CCC[N]1 + hydrogen atom, [H] | 91.9 |
| C-H | [CH2]SC1(C=C)CCCN1 + hydrogen atom, [H] | 93.1 |
| C-H | C=CC1(SC)[CH]CCN1 + hydrogen atom, [H] | 97.2 |
| C-H | C=CC1(SC)C[CH]CN1 + hydrogen atom, [H] | 97.6 |
| C-H | C=[C]C1(SC)CCCN1 + hydrogen atom, [H] | 109.6 |
| C-H | [CH]=CC1(SC)CCCN1 + hydrogen atom, [H] | 111.6 |

### COCCC(OC(C)=O)P(C)C

| bond | radicals formed | enthalpy of homolysis (kcal/mol) |
| --- | --- | --- |
| C-P | COCC[CH]OC(C)=O + C[P]C | 70.6 |
| C-P | COCCC(OC(C)=O)[P]C + methyl radical, [CH3] | 75.2 |
| C-O | methyl radical, [CH3] + CC(=O)OC(CC[O])P(C)C | 84.4 |
| C-O | COCC[CH]P(C)C + CC([O])=O | 84.6 |
| C-C | [CH2]OC + [CH2]C(OC(C)=O)P(C)C | 86.6 |
| C-C | [CH2]COC + CC(=O)O[CH]P(C)C | 86.6 |
| C-O | methoxy radical, C[O] + [CH2]CC(OC(C)=O)P(C)C | 86.6 |
| C-O | COCCC([O])P(C)C + acetyl radical, C[C]=O | 90.8 |
| C-C | COCCC(O[C]=O)P(C)C + methyl radical, [CH3] | 92.9 |
| C-H | CO[CH]CC(OC(C)=O)P(C)C + hydrogen atom, [H] | 95.0 |
| C-H | COCC[C](OC(C)=O)P(C)C + hydrogen atom, [H] | 96.0 |
| C-H | [CH2]OCCC(OC(C)=O)P(C)C + hydrogen atom, [H] | 96.3 |
| C-H | [CH2]P(C)C(CCOC)OC(C)=O + hydrogen atom, [H] | 98.3 |
| C-H | [CH2]C(=O)OC(CCOC)P(C)C + hydrogen atom, [H] | 98.3 |
| C-H | COC[CH]C(OC(C)=O)P(C)C + hydrogen atom, [H] | 100.3 |

### NC(Br)C(=O)OC[N+](=O)[O-]

| bond | radicals formed | enthalpy of homolysis (kcal/mol) |
| --- | --- | --- |
| C-Br | N[CH]C(=O)OC[N+](=O)[O-] + bromine atom, [Br] | 50.8 |
| C-N | [CH2]OC(=O)C(N)Br + O=[N+][O-] | 58.0 |
| C-H | N[C](Br)C(=O)OC[N+](=O)[O-] + hydrogen atom, [H] | 84.5 |
| C-N | amino radical, [NH2] + O=C([CH]Br)OC[N+](=O)[O-] | 84.6 |
| C-O | NC(Br)C([O])=O + [CH2][N+](=O)[O-] | 89.6 |
| C-C | N[CH]Br + O=[C]OC[N+](=O)[O-] | 91.1 |
| C-O | NC(Br)[C]=O + [O]C[N+](=O)[O-] | 99.4 |
| C-H | NC(Br)C(=O)O[CH][N+](=O)[O-] + hydrogen atom, [H] | 101.0 |
| N-H | [NH]C(Br)C(=O)OC[N+](=O)[O-] + hydrogen atom, [H] | 105.2 |